# Calculated reaction thermochemistry (isolated molecules, 298.15 K, ±0.6 kcal/mol)

reaction: reaction enthalpy (kcal/mol) | ΔG (kcal/mol)
- C=Cc1ccc(N)nn1 + C (methane) -> C=C (ethylene) + Cc1ccc(N)nn1: 6.7 | 5.3
- OCCCc1ccco1 + C (methane) -> CCCc1ccco1 + CO (methanol): 6.5 | 3.7
- COCN(C)C(=O)CC(C)C + C (methane) -> CCC(C)C + COCN(C)C=O: 6.9 | 3.9
- CC(=O)OCS(=O)(=O)NCC=O + NO (hydroxylamine) -> CC(=O)OCS(=O)(=O)NCC=NO + O (water): -11.9 | -9.9
- Cc1ccc(CC(=O)C(=O)CC=O)cc1 + C (methane) -> CC(=O)Cc1ccc(C)cc1 + O=CCC=O: 5.7 | 2.1
- NCN(C=O)CCCl + ClCl (chlorine) -> NC(Cl)N(C=O)CCCl + Cl (hydrogen chloride): -31.3 | -30.8